## Geometry (computed, isolated molecules, Å, at the energy minimum)

19
C4H11N3O
C -0.3302 2.0649 0.3318
H -0.9824 0.1540 1.0959
N -0.5852 0.6386 0.3077
N 0.5735 -2.3739 -1.1821
H 1.2191 3.4748 0.8512
H 0.9618 -1.8206 -1.9377
C -0.5068 -1.6221 -0.5738
N -0.7528 -1.9847 0.8142
C -0.1510 -0.1351 -0.7002
O 0.4421 0.2869 -1.6834
H -1.4623 -1.7350 -1.0995
H 1.1758 2.0414 1.8834
H -1.1018 2.5310 0.9425
H -0.4364 2.4316 -0.6874
C 1.0555 2.3979 0.8611
H 0.1391 -2.2048 1.2427
H -1.3122 -2.8244 0.8611
H 0.2420 -3.2479 -1.5644
H 1.8123 1.9274 0.2368
SMILES: CCNC(=O)C(N)N

21
C7H10BrF3
H 1.3271 1.1930 -0.4971
C 0.1498 0.1843 0.9872
H -1.8678 -1.2308 -0.3180
H -0.5730 1.9481 -1.8914
H 0.2858 2.2651 0.4300
C 1.1885 0.2793 2.0778
H -0.8117 0.3217 1.4903
H 1.1691 -1.3646 -0.1130
H -1.7144 1.3474 -0.7038
H -1.4687 -0.2877 -2.5616
F 1.1515 1.4684 2.6932
H 0.0244 -1.9800 1.0758
Br -0.7987 -3.0438 -1.5882
C -0.7262 1.1746 -1.1392
C 0.3346 1.2890 -0.0506
C 0.1868 -1.2000 0.3343
H 0.2690 -0.3497 -2.2978
F 2.4321 0.1207 1.6053
F 1.0047 -0.6542 3.0203
C -0.6931 -0.2012 -1.8020
C -0.8699 -1.2797 -0.7517
SMILES: FC(F)(F)[C@H]1CCC[C@@H](Br)C1

16
C5H6N2O3
O -0.2404 1.4066 2.2577
H 1.7935 -2.9349 0.3847
C -1.2489 1.3608 -3.0188
C 0.2148 0.7581 -0.8760
N 0.1674 0.2666 2.4501
H -0.8399 -1.0829 -0.4775
C 0.2457 -0.5757 1.2378
C -0.5723 1.0989 -2.0569
H -1.4753 0.3201 0.3976
H 1.1395 0.2687 -1.1824
O 0.5051 -0.1991 3.5189
N 1.0783 -1.5307 1.3460
H -1.8360 1.6010 -3.8697
O 1.1577 -2.2482 0.1661
H 0.4805 1.6669 -0.3370
C -0.5698 -0.1761 0.0595
SMILES: C#CCC/C(=N\O)[N+](=O)[O-]

25
C9H13NO2
H 0.1579 2.9386 0.2590
C -0.9287 -2.0582 0.8388
C 1.8743 0.1810 1.4515
H 2.9589 1.4997 0.2275
H -0.7386 3.2186 -1.2429
O -1.5269 0.9939 -0.1187
C -0.2379 -0.7896 -1.1253
C 1.0117 -0.6621 1.5539
C -0.0045 -1.6409 1.7332
H -3.0282 -1.0008 -0.8594
H 2.6618 2.0969 1.8617
C -0.5551 0.6417 -0.7321
H 3.8734 0.8466 1.5877
O 0.3919 1.4750 -1.1888
H -0.3534 -0.8696 -2.2079
H -2.9107 -2.7523 -0.6048
H -2.3495 -2.0498 -2.1233
H -1.6593 -2.7745 1.1914
N -1.0847 -1.7621 -0.4941
C -2.4203 -1.8885 -1.0482
C 2.8951 1.2086 1.2756
H 1.0397 3.3836 -1.2315
H -0.0639 -2.0969 2.7112
C 0.1919 2.8449 -0.8237
H 0.8051 -0.9838 -0.8908
SMILES: CC#C/C=C\N(C)CC(=O)OC

21
C7H11F3
H 1.1689 1.8022 1.0252
H -1.7881 2.3175 0.3316
H -0.6792 -0.5836 0.3327
H 1.3136 -1.5310 -1.7908
F -0.9410 -3.1572 -0.0940
H -2.1185 1.9820 2.7097
C -1.1351 1.8999 2.2700
H -0.4323 -1.4543 -2.0058
H -0.3677 1.0665 -1.5133
C -0.9377 2.0860 0.9660
H 1.0561 -0.6704 0.5518
F 1.1946 -3.2525 0.1682
C 0.4260 0.8894 -0.7818
C 0.3899 1.9877 0.2822
C 0.2734 -0.5051 -0.1913
F 0.3082 -3.8890 -1.6889
H 0.6207 2.9438 -0.1932
H -0.3117 1.6645 2.9319
C 0.3591 -1.5777 -1.2664
H 1.3712 0.9505 -1.3263
C 0.2296 -2.9693 -0.7177
SMILES: C=CCCCCC(F)(F)F